# Conformers of C[S@](=O)[C@@H]1C[C@H]1c1ccc(F)cc1, computed (isolated molecules, atoms numbered as in the SMILES, hydrogens last, ±0.4 kJ/mol)

conformer	shape	ΔE (kJ/mol)
1	C1-S2-C4-C5 148°; C5-C6-C7-C8 -51°	0.0
2	C1-S2-C4-C5 -95°; C5-C6-C7-C8 138°	2.9